## Proton affinities, calculated (isolated molecules, 298.15 K, machine-learned potential, ±0.02 eV)

### COc1nc(C2CC2)c[nH]1

ion formed: atom | proton affinity (eV)
- COc1[nH]cc(C2CC2)[nH+]1: N | 9.959
- C[OH+]c1nc(C2CC2)c[nH]1: O | 7.744

### CCC1CCC(=O)C(Br)C1

- CCC1CCC(=[OH+])C(Br)C1: O | 8.693